Computed effects of one substituent (gas phase, 298.15 K, ±0.5 kcal/mol):

Bond dissociation enthalpy:

substituent,molecule,product,bond dissociation enthalpy (kcal/mol)
H,CNC(=O)CP(C)C,C[N]C(=O)CP(C)C + [H],106.6
allyl,C=CCCNC(=O)CP(C)C,C=CCC[N]C(=O)CP(C)C + [H],107.5
2-hydroxyethyl,CP(C)CC(=O)NCCCO,CP(C)CC(=O)[N]CCCO + [H],107.6
benzyl,CP(C)CC(=O)NCCc1ccccc1,CP(C)CC(=O)[N]CCc1ccccc1 + [H],108.2
cyclobutyl,CP(C)CC(=O)NCC1CCC1,CP(C)CC(=O)[N]CC1CCC1 + [H],107.3

Hydrolysis of the C(=O)-N bond with O:

substituent,molecule,product,reaction enthalpy (kcal/mol)
4-cyanophenyl,N#Cc1ccc(CC(=O)NCB(O)O)cc1,N#Cc1ccc(CC(=O)O)cc1 + NCB(O)O,9.7
H,CC(=O)NCB(O)O,CC(=O)O + NCB(O)O,7.9
4-methoxyphenyl,COc1ccc(CC(=O)NCB(O)O)cc1,COc1ccc(CC(=O)O)cc1 + NCB(O)O,10.6
acetoxy,CC(=O)OCC(=O)NCB(O)O,CC(=O)OCC(=O)O + NCB(O)O,9.1
propargyl,C#CCCC(=O)NCB(O)O,C#CCCC(=O)O + NCB(O)O,8.2

Proton affinity:

substituent,molecule,product,proton affinity (kcal/mol)
isopropenyl,C=C(C)CC(O)(C#N)S(C)(=O)=O,C=C(C)CC(O)(C#[NH+])S(C)(=O)=O,185.5
methylsulfonyl,CS(=O)(=O)CC(O)(C#N)S(C)(=O)=O,CS(=O)(=O)CC(O)(C#[NH+])S(C)(=O)=O,185.5
2-oxopropyl,CC(=O)CCC(O)(C#N)S(C)(=O)=O,CC(=O)CCC(O)(C#[NH+])S(C)(=O)=O,187.7
H,CC(O)(C#N)S(C)(=O)=O,CC(O)(C#[NH+])S(C)(=O)=O,182.8
ethyl,CCCC(O)(C#N)S(C)(=O)=O,CCCC(O)(C#[NH+])S(C)(=O)=O,184.3